**Enthalpies of homolysis of COC(=O)c1ccc(Br)nn1 (computed, gas phase, 298.15 K, ±0.5 kcal/mol)**

| bond | radicals formed | enthalpy of homolysis (kcal/mol) |
| --- | --- | --- |
| C-Br | COC(=O)c1cc[c]nn1 + [Br] (bromine atom) | 77.8 |
| C-O | [CH3] (methyl radical) + [O]C(=O)c1ccc(Br)nn1 | 89.4 |
| C-H | [CH2]OC(=O)c1ccc(Br)nn1 + [H] (hydrogen atom) | 99.5 |
| C-C | CO[C]=O + Brc1cc[c]nn1 | 101.4 |
| C-O | C[O] (methoxy radical) + O=[C]c1ccc(Br)nn1 | 101.5 |
| C-H | COC(=O)c1c[c]c(Br)nn1 + [H] (hydrogen atom) | 113.0 |
| C-H | COC(=O)c1[c]cc(Br)nn1 + [H] (hydrogen atom) | 113.8 |